# Computed geometry and vibrations (gas phase, Å, at the energy minimum)

## CC(=O)NCC(=O)c1nnsn1, C5H6N4O2S

Harmonic vibrations (cm^-1): 22, 38, 52, 57, 78, 167, 188, 199, 246, 323, 437, 457, 499, 508, 574, 622, 635, 638, 729, 752, 822, 885, 961, 993, 994, 1013, 1062, 1104, 1189, 1221, 1236, 1264, 1316, 1382, 1410, 1472, 1480, 1482, 1497, 1549, 1744, 1776, 3040, 3060, 3067, 3148, 3148, 3636
Zero-point energy: 77.4 kcal/mol
Entropy at 298.15 K (vibrations below 60 cm^-1 counted as 60): 464.4 J/(mol K)
Rotational constants (GHz): 2.789, 0.334, 0.299

18
CC(=O)NCC(=O)c1nnsn1 C5H6N4O2S
C 0.910 -2.633 -2.171
C 0.368 -2.068 -0.883
O -0.035 -2.772 0.026
N 0.351 -0.713 -0.793
C -0.151 -0.067 0.383
C -0.064 1.424 0.200
O 0.379 1.941 -0.797
C -0.563 2.259 1.337
N -1.046 1.665 2.469
N -1.430 2.545 3.337
S -1.174 4.055 2.705
N -0.561 3.579 1.297
H 1.747 -3.286 -1.936
H 1.233 -1.866 -2.870
H 0.135 -3.239 -2.634
H 0.681 -0.125 -1.539
H 0.408 -0.353 1.278
H -1.188 -0.346 0.591

## CC(=O)NCC(C)(C)[C@@]12OC[C@@H]1C[C@@](O)(Cl)[C@H](NN)N2[C@@H](C)N, C14H28ClN5O3

Harmonic vibrations (cm^-1): 27, 48, 56, 59, 78, 85, 88, 112, 117, 160, 173, 183, 188, 213, 230, 238, 250, 251, 260, 282, 294, 299, 315, 324, 330, 341, 346, 366, 368, 369, 385, 404, 437, 444, 468, 489, 506, 524, 538, 557, 563, 594, 635, 645, 663, 691, 733, 816, 828, 848, 857, 875, 885, 892, 903, 925, 942, 948, 961, 972, 980, 984, 998, 1007, 1012, 1035, 1051, 1055, 1060, 1078, 1105, 1108, 1138, 1144, 1160, 1173, 1182, 1185, 1201, 1203, 1215, 1231, 1243, 1262, 1264, 1280, 1290, 1319, 1324, 1335, 1345, 1363, 1378, 1384, 1386, 1396, 1402, 1406, 1415, 1417, 1423, 1470, 1478, 1479, 1486, 1491, 1495, 1496, 1504, 1512, 1517, 1523, 1531, 1533, 1536, 1550, 1627, 1691, 1743, 2963, 3036, 3048, 3050, 3051, 3054, 3056, 3060, 3090, 3107, 3109, 3111, 3115, 3116, 3120, 3124, 3126, 3130, 3132, 3152, 3154, 3158, 3413, 3488, 3539, 3571, 3578, 3644
Zero-point energy: 277.7 kcal/mol
Entropy at 298.15 K (vibrations below 60 cm^-1 counted as 60): 678.0 J/(mol K)
Rotational constants (GHz): 0.457, 0.156, 0.151

51
CC(=O)NCC(C)(C)[C@@]12OC[C@@H]1C[C@@](O)(Cl)[C@H](NN)N2[C@@H](C)N C14H28ClN5O3
C 3.584 -2.394 -2.791
C 2.076 -2.470 -2.783
O 1.482 -3.492 -3.085
N 1.444 -1.314 -2.448
C 0.007 -1.235 -2.327
C -0.507 -1.112 -0.879
C -2.022 -1.339 -0.910
C 0.106 -2.241 -0.056
C -0.237 0.310 -0.309
O 1.069 0.830 -0.705
C 0.481 2.040 -1.248
C -0.924 1.462 -1.110
C -2.046 2.278 -0.491
C -1.867 2.437 1.009
O -0.912 3.367 1.322
Cl -3.474 3.048 1.642
C -1.653 1.027 1.598
N -1.714 1.020 3.038
N -2.030 -0.251 3.595
N -0.395 0.403 1.149
C 0.772 0.633 1.996
C 1.860 -0.424 1.882
N 1.324 1.999 1.863
H 3.969 -1.528 -2.256
H 3.979 -3.305 -2.350
H 3.923 -2.347 -3.825
H 1.977 -0.548 -2.075
H -0.363 -0.415 -2.945
H -0.381 -2.161 -2.749
H -2.436 -1.339 0.098
H -2.231 -2.314 -1.350
H -2.548 -0.588 -1.500
H -0.156 -3.193 -0.518
H 1.190 -2.184 -0.021
H -0.281 -2.225 0.961
H 0.684 2.902 -0.614
H 0.830 2.225 -2.263
H -1.266 1.089 -2.071
H -2.088 3.270 -0.942
H -2.998 1.784 -0.681
H -0.079 2.919 1.634
H -2.472 0.425 1.180
H -2.420 1.672 3.346
H -2.691 -0.742 2.995
H -1.183 -0.805 3.603
H 0.378 0.602 3.007
H 1.478 -1.411 2.127
H 2.299 -0.447 0.888
H 2.646 -0.178 2.596
H 1.964 2.028 1.078
H 1.851 2.230 2.696